**Conformers (calculated, gas phase, atoms numbered as in the SMILES, hydrogens last, ±0.4 kJ/mol)**

CN(c1ccccc1)[C@@H]1CCC[C@@]2(CO)C[C@@H]3CCO[C@]312

conformer: shape, relative energy (kJ/mol)
1: C1-N2-C3-C4 -4°; C1-N2-C9-C10 44°; C12-C13-C14-O15 176°; C13-C14-O15-H39 54°; hydrogen bond O15-H···O20 1.94 Å, 0.0
2: C1-N2-C3-C4 1°; C1-N2-C9-C10 43°; C12-C13-C14-O15 -65°; C13-C14-O15-H39 -68°; hydrogen bond O15-H···O20 2.09 Å, 1.8
3: C1-N2-C3-C4 9°; C1-N2-C9-C10 42°; C12-C13-C14-O15 -49°; C13-C14-O15-H39 -170°, 5.2
4: C1-N2-C3-C4 -78°; C1-N2-C9-C10 -39°; C12-C13-C14-O15 -59°; C13-C14-O15-H39 -45°; N2 on C9 axial; C14 on C13 axial; C16 on C13 axial; O20 on C21 equatorial; C17 on C21 axial, 6.3
5: C1-N2-C3-C4 61°; C1-N2-C9-C10 40°; C12-C13-C14-O15 -65°; C13-C14-O15-H39 -66°; hydrogen bond O15-H···O20 2.06 Å, 8.6

CN(c1ccccc1)[C@@H]1CCC[C@@]2(CO)C[C@H]3CCO[C@@]312

1: C1-N2-C3-C4 91°; C1-N2-C9-C10 -55°; C12-C13-C14-O15 -50°; C13-C14-O15-H39 -61°; N2 on C9 axial; C14 on C13 axial; C16 on C13 equatorial; O20 on C21 axial; C17 on C21 equatorial, 0.0
2: C1-N2-C3-C4 83°; C1-N2-C9-C10 -52°; C12-C13-C14-O15 -163°; C13-C14-O15-H39 70°, 3.6
3: C1-N2-C3-C4 72°; C1-N2-C9-C10 -163°; C12-C13-C14-O15 -167°; C13-C14-O15-H39 68°, 4.1
4: C1-N2-C3-C4 63°; C1-N2-C9-C10 -39°; C12-C13-C14-O15 66°; C13-C14-O15-H39 58°; N2 on C9 axial; C14 on C13 axial; C16 on C13 equatorial; O20 on C21 axial; C17 on C21 equatorial, 9.4

CC(=O)N[C@@H]1C[C@@H]1[Si](C)(C)C

1: C1-C2-N4-C5 175°; C2-N4-C5-C6 148°; C6-C7-Si8-C9 -166°, 0.0
2: C1-C2-N4-C5 -174°; C2-N4-C5-C6 -69°; C6-C7-Si8-C9 107°, 4.2
3: C1-C2-N4-C5 -179°; C2-N4-C5-C6 -64°; C6-C7-Si8-C9 -14°, 4.3
4: C1-C2-N4-C5 7°; C2-N4-C5-C6 158°; C6-C7-Si8-C9 -148°, 5.2
5: C1-C2-N4-C5 10°; C2-N4-C5-C6 -74°; C6-C7-Si8-C9 -16°, 5.6

O=C(Nc1cncc(/C=N/O)n1)c1ccsn1

1: O1-C2-N3-C4 0°; C2-N3-C4-C5 -1°; C7-C8-C9-N10 -1°; C9-N10-O11-H22 -180°; O1-C2-C13-C14 0°, 0.0
2: O1-C2-N3-C4 0°; C2-N3-C4-C5 0°; C7-C8-C9-N10 179°; C9-N10-O11-H22 180°; O1-C2-C13-C14 0°, 9.9
3: O1-C2-N3-C4 0°; C2-N3-C4-C5 -180°; C7-C8-C9-N10 0°; C9-N10-O11-H22 -180°; O1-C2-C13-C14 0°; hydrogen bond N3-H···N17 2.17 Å, 25.4
4: O1-C2-N3-C4 1°; C2-N3-C4-C5 0°; C7-C8-C9-N10 0°; C9-N10-O11-H22 180°; O1-C2-C13-C14 -153°, 31.6

CO/C=C\C=N/C(C)C

1: C1-O2-C3-C4 173°; C3-C4-C5-N6 -179°; C5-N6-C7-C8 -150°, 0.0
2: C1-O2-C3-C4 -3°; C3-C4-C5-N6 171°; C5-N6-C7-C8 -148°, 11.0
3: C1-O2-C3-C4 -175°; C3-C4-C5-N6 179°; C5-N6-C7-C8 66°, 18.3

CC=C=COC

1: C3-C4-O5-C6 0°, 0.0
2: C3-C4-O5-C6 -166°, 14.8